Conformers, calculated (gas phase, atoms numbered as in the SMILES, hydrogens last, ±0.1 kcal/mol):

N#Cc1ccc(CC(=O)CC(F)F)cc1

conformer	shape	ΔE (kcal/mol)
1	C5-C6-C7-C8 -117°; C6-C7-C8-O9 -107°; C7-C8-C10-C11 -150°; C8-C10-C11-F12 69°	0.00
2	C5-C6-C7-C8 -112°; C6-C7-C8-O9 -114°; C7-C8-C10-C11 104°; C8-C10-C11-F12 -63°	0.01
3	C5-C6-C7-C8 -110°; C6-C7-C8-O9 -118°; C7-C8-C10-C11 136°; C8-C10-C11-F12 -68°	0.12
4	C5-C6-C7-C8 94°; C6-C7-C8-O9 4°; C7-C8-C10-C11 109°; C8-C10-C11-F12 -63°	0.38
5	C5-C6-C7-C8 -65°; C6-C7-C8-O9 108°; C7-C8-C10-C11 -58°; C8-C10-C11-F12 -44°	0.69

N#Cc1ccc(CC(=O)CC2CCC2)cc1

conformer	shape	ΔE (kcal/mol)
1	C5-C6-C7-C8 68°; C6-C7-C8-O9 -106°; C7-C8-C10-C11 -132°; C8-C10-C11-C12 71°	0.00
2	C5-C6-C7-C8 117°; C6-C7-C8-O9 101°; C7-C8-C10-C11 157°; C8-C10-C11-C12 -171°	0.04
3	C5-C6-C7-C8 -115°; C6-C7-C8-O9 -100°; C7-C8-C10-C11 -153°; C8-C10-C11-C12 171°	0.04
4	C5-C6-C7-C8 -117°; C6-C7-C8-O9 -98°; C7-C8-C10-C11 -161°; C8-C10-C11-C12 171°	0.65
5	C5-C6-C7-C8 -67°; C6-C7-C8-O9 104°; C7-C8-C10-C11 -86°; C8-C10-C11-C12 74°	0.97

N#Cc1ccc(CC(=O)CC=O)cc1

conformer	shape	ΔE (kcal/mol)
1	C5-C6-C7-C8 -103°; C6-C7-C8-O9 -136°; C7-C8-C10-C11 60°; C8-C10-C11-O12 -9°	0.00
2	C5-C6-C7-C8 107°; C6-C7-C8-O9 140°; C7-C8-C10-C11 -59°; C8-C10-C11-O12 5°	0.01
3	C5-C6-C7-C8 -102°; C6-C7-C8-O9 -115°; C7-C8-C10-C11 69°; C8-C10-C11-O12 -78°	0.26
4	C5-C6-C7-C8 114°; C6-C7-C8-O9 105°; C7-C8-C10-C11 -73°; C8-C10-C11-O12 7°	0.51

N#Cc1ccc(CC(=O)CCCO)cc1

conformer	shape	ΔE (kcal/mol)
1	C5-C6-C7-C8 -90°; C6-C7-C8-O9 11°; C7-C8-C10-C11 131°; C8-C10-C11-C12 -71°; C10-C11-C12-O13 53°	0.00
2	C5-C6-C7-C8 -110°; C6-C7-C8-O9 -100°; C7-C8-C10-C11 -147°; C8-C10-C11-C12 65°; C10-C11-C12-O13 58°	0.08
3	C5-C6-C7-C8 -68°; C6-C7-C8-O9 109°; C7-C8-C10-C11 -163°; C8-C10-C11-C12 79°; C10-C11-C12-O13 -50°	0.41
4	C5-C6-C7-C8 -80°; C6-C7-C8-O9 -16°; C7-C8-C10-C11 -77°; C8-C10-C11-C12 -57°; C10-C11-C12-O13 71°; hydrogen bond O13-H···O9 2.28 Å	0.80
5	C5-C6-C7-C8 64°; C6-C7-C8-O9 -96°; C7-C8-C10-C11 -172°; C8-C10-C11-C12 -180°; C10-C11-C12-O13 -60°	1.26

N#Cc1ccc(CC(=O)CO)cc1

conformer	shape	ΔE (kcal/mol)
1	C5-C6-C7-C8 -111°; C6-C7-C8-O9 -87°; C7-C8-C10-O11 -175°; C8-C10-O11-H20 -4°; hydrogen bond O11-H···O9 2.05 Å	0.00
2	C5-C6-C7-C8 62°; C6-C7-C8-O9 -90°; C7-C8-C10-O11 -174°; C8-C10-O11-H20 -4°; hydrogen bond O11-H···O9 2.05 Å	0.00
3	C5-C6-C7-C8 -69°; C6-C7-C8-O9 36°; C7-C8-C10-O11 -175°; C8-C10-O11-H20 -5°; hydrogen bond O11-H···O9 2.05 Å	0.45
4	C5-C6-C7-C8 92°; C6-C7-C8-O9 2°; C7-C8-C10-O11 -180°; C8-C10-O11-H20 0°; hydrogen bond O11-H···O9 2.03 Å	0.68
5	C5-C6-C7-C8 -61°; C6-C7-C8-O9 101°; C7-C8-C10-O11 4°; C8-C10-O11-H20 77°	2.59

N#Cc1ccc(CC(=O)Cc2ccncc2)cc1

conformer	shape	ΔE (kcal/mol)
1	C5-C6-C7-C8 -122°; C6-C7-C8-O9 -85°; C7-C8-C10-C11 -49°; C8-C10-C11-C12 106°	0.00
2	C5-C6-C7-C8 69°; C6-C7-C8-O9 -129°; C7-C8-C10-C11 -91°; C8-C10-C11-C12 -54°	0.03
3	C5-C6-C7-C8 -118°; C6-C7-C8-O9 -121°; C7-C8-C10-C11 57°; C8-C10-C11-C12 -119°	0.75